Geometry and vibrations (calculated, gas phase, Å, at the energy minimum):

c1cncc(O[C@H]2CCCNC2)c1, C10H14N2O

27
c1cncc(O[C@H]2CCCNC2)c1
C -0.173 0.548 0.335
H 0.855 0.847 0.116
H 0.746 2.364 2.237
C 0.771 -1.763 -4.004
C 1.587 -1.555 -2.906
C -0.971 -0.686 -3.002
H -1.210 -0.967 1.413
H 0.353 -1.504 0.778
H -1.995 -0.337 -3.045
N 0.526 -0.308 2.478
C 1.090 -0.875 -1.797
H 2.604 -1.921 -2.908
C -0.223 -0.425 -1.847
H 1.717 -0.712 -0.934
H -0.868 2.575 0.368
H 0.316 0.912 4.150
C -0.205 0.719 3.213
H 1.135 -2.290 -4.875
N -0.498 -1.335 -4.057
H -0.842 2.750 2.892
H -1.229 0.398 3.455
O -0.869 0.270 -0.877
C -0.164 -0.669 1.248
C -0.268 1.984 2.371
H 0.654 -1.127 3.055
C -0.896 1.696 1.010
H -1.944 1.410 1.132

Frequencies (harmonic, cm-1): 39, 77, 84, 190, 224, 255, 284, 324, 370, 423, 437, 468, 492, 519, 590, 605, 643, 722, 779, 808, 833, 842, 888, 898, 922, 942, 958, 988, 989, 1010, 1032, 1063, 1070, 1100, 1138, 1146, 1154, 1182, 1187, 1210, 1241, 1255, 1297, 1300, 1316, 1326, 1350, 1362, 1376, 1383, 1416, 1428, 1465, 1485, 1490, 1499, 1508, 1509, 1519, 1624, 1634, 2944, 2954, 3036, 3045, 3046, 3090, 3095, 3098, 3102, 3177, 3183, 3201, 3218, 3548
Zero-point energy: 6.348 eV
Entropy at 298.15 K (vibrations below 60 cm^-1 counted as 60): 429.5 J/(mol K)
Rotational constants (GHz): 2.355, 0.395, 0.362

NCCOCN, C3H10N2O

16
NCCOCN
H -1.048 0.046 -3.130
H 1.196 2.372 1.449
H 0.939 -1.268 -0.459
H -1.062 -1.921 -1.751
C -0.065 -0.970 -0.136
C -0.986 -0.919 -1.328
H -0.342 0.902 -1.941
O -0.026 0.322 0.439
H 0.579 -0.349 2.287
C 0.880 0.385 1.534
H -0.016 1.937 2.451
H -0.428 -1.699 0.597
N -0.426 -0.026 -2.337
N 0.904 1.681 2.124
H -1.982 -0.624 -0.980
H 1.884 0.131 1.182

Frequencies (harmonic, cm-1): 82, 83, 157, 217, 274, 353, 360, 469, 520, 824, 866, 896, 931, 949, 1034, 1090, 1131, 1155, 1178, 1221, 1258, 1276, 1348, 1391, 1394, 1431, 1462, 1509, 1514, 1533, 1653, 1678, 2988, 2995, 3010, 3034, 3052, 3080, 3511, 3525, 3597, 3612
Zero-point energy: 3.945 eV
Entropy at 298.15 K (vibrations below 60 cm^-1 counted as 60): 356.4 J/(mol K)
Rotational constants (GHz): 9.215, 1.617, 1.472

B(C[C@H]1CO1)[C@H]1CO1, C5H9BO2

17
B(C[C@H]1CO1)[C@H]1CO1
H 0.247 1.002 -0.907
H -1.220 1.791 -0.325
C 2.037 -0.438 0.933
O 2.272 0.926 0.684
H -0.564 -0.396 -2.751
O -0.764 -1.507 -0.949
H -1.063 0.480 2.062
B -0.219 0.670 1.239
C -0.622 0.874 -0.261
H 2.812 -0.955 1.483
C -1.467 -0.270 -0.754
H 1.589 0.779 2.684
H 1.562 -0.987 0.127
C 1.258 0.604 1.667
H -2.128 -1.343 -2.571
H -2.428 -0.400 -0.268
C -1.304 -0.831 -2.092

Frequencies (harmonic, cm-1): 49, 72, 122, 170, 233, 263, 390, 428, 538, 693, 773, 794, 849, 860, 892, 928, 941, 978, 997, 1084, 1094, 1107, 1158, 1169, 1170, 1175, 1195, 1218, 1251, 1289, 1318, 1385, 1437, 1460, 1528, 1532, 2606, 3011, 3092, 3104, 3112, 3134, 3151, 3206, 3207
Zero-point energy: 3.730 eV
Entropy at 298.15 K (vibrations below 60 cm^-1 counted as 60): 379.8 J/(mol K)
Rotational constants (GHz): 4.357, 1.210, 1.103

B(C[C@H]1CO1)[C@@H]1CO1, C5H9BO2

17
B(C[C@H]1CO1)[C@@H]1CO1
C 0.460 1.375 0.727
H 0.839 -0.891 -1.753
C -0.432 -1.424 -0.124
H -0.865 3.125 0.288
H -1.365 -1.191 0.381
H 0.567 0.653 1.528
C 0.021 -2.812 -0.072
C -0.024 -0.477 -1.214
H -0.814 -0.405 -1.968
H 0.673 -3.175 -0.857
C -0.355 2.577 1.072
O 1.043 2.663 1.050
H -0.817 2.603 2.051
O 0.607 -1.819 0.779
B 0.397 0.961 -0.755
H 0.634 1.795 -1.575
H -0.568 -3.560 0.442

Frequencies (harmonic, cm-1): 55, 64, 97, 137, 260, 271, 339, 371, 550, 651, 754, 814, 837, 873, 877, 904, 932, 959, 1043, 1083, 1102, 1118, 1153, 1160, 1171, 1178, 1199, 1227, 1259, 1280, 1302, 1400, 1412, 1460, 1521, 1534, 2622, 3003, 3050, 3102, 3109, 3118, 3153, 3197, 3204
Zero-point energy: 3.714 eV
Entropy at 298.15 K (vibrations below 60 cm^-1 counted as 60): 385.9 J/(mol K)
Rotational constants (GHz): 5.137, 1.031, 0.950

CC(C)(C)c1cccnc1Cl, C9H12ClN

23
CC(C)(C)c1cccnc1Cl
C 0.397 0.298 -1.983
H 1.160 0.813 -2.565
H -3.171 -2.086 0.126
C 0.716 0.480 -0.497
H 2.104 -1.187 -0.498
H -0.261 2.416 -0.428
C -0.323 -0.246 1.790
H 1.441 2.471 -0.892
Cl 0.917 0.548 2.725
C 0.723 1.991 -0.227
H -2.931 -1.976 2.616
H 2.454 0.007 0.754
C 2.109 -0.121 -0.267
H 2.824 0.366 -0.932
H 0.409 -0.751 -2.278
C -1.395 -0.911 -0.193
C -0.326 -0.220 0.380
C -2.221 -1.496 1.957
N -1.217 -0.848 2.551
H 0.997 2.228 0.796
C -2.350 -1.554 0.583
H -1.489 -0.951 -1.266
H -0.569 0.728 -2.251

Frequencies (harmonic, cm-1): 80, 97, 179, 208, 230, 231, 278, 327, 336, 370, 375, 406, 432, 487, 499, 556, 578, 661, 769, 771, 816, 862, 951, 952, 964, 965, 998, 1046, 1058, 1071, 1090, 1155, 1167, 1221, 1245, 1271, 1273, 1311, 1400, 1402, 1427, 1434, 1478, 1487, 1500, 1500, 1510, 1520, 1534, 1604, 1626, 3031, 3036, 3039, 3102, 3104, 3110, 3115, 3157, 3159, 3186, 3208, 3231
Zero-point energy: 5.219 eV
Entropy at 298.15 K (vibrations below 60 cm^-1 counted as 60): 418.9 J/(mol K)
Rotational constants (GHz): 1.256, 0.944, 0.612

C[N+](C)([O-])CCCC#N, C6H12N2O

21
C[N+](C)([O-])CCCC#N
H 1.526 1.471 1.321
H -0.793 -2.318 -0.193
N 2.684 -2.790 -0.066
H -2.042 0.890 -0.703
H 1.167 -0.681 -1.846
C -0.130 -0.459 0.589
N -0.172 0.998 0.225
H -1.205 -0.950 -1.215
H -0.844 -0.617 1.399
C -0.421 -1.372 -0.590
O 0.487 1.227 -0.951
H -1.531 2.504 -0.194
H -2.115 1.330 1.032
H 0.004 1.566 2.268
C 0.802 -1.635 -1.473
H 0.872 -0.646 0.971
C 1.867 -2.289 -0.714
H 0.405 2.818 1.048
C 0.483 1.769 1.310
H 0.533 -2.276 -2.311
C -1.577 1.459 0.093

Frequencies (harmonic, cm-1): 47, 63, 144, 197, 243, 260, 298, 323, 370, 378, 414, 457, 482, 533, 572, 729, 824, 873, 896, 952, 970, 990, 1026, 1073, 1106, 1128, 1191, 1198, 1247, 1278, 1298, 1339, 1354, 1385, 1420, 1426, 1456, 1468, 1476, 1480, 1492, 1494, 1501, 1516, 2292, 3050, 3053, 3059, 3066, 3071, 3115, 3124, 3133, 3157, 3165, 3189, 3195
Zero-point energy: 4.961 eV
Entropy at 298.15 K (vibrations below 60 cm^-1 counted as 60): 405.6 J/(mol K)
Rotational constants (GHz): 3.073, 0.942, 0.872